**Bonds broken and formed, calculated (gas phase, 298.15 K, bond dissociation enthalpies in kJ/mol, ±2 kJ/mol)**

NC(N)C(=O)NCF + water (O) → ONCF + NC(N)C=O: ΔH 269.5 kJ/mol
  broken: N-C in NC(N)C(=O)NCF 413.2, O-H in water (O) 496.4
  formed: N-O in ONCF 265.6, C-H in NC(N)C=O 374.5

NC(O)C(=O)NCBr + water (O) → NC(O)C(=O)NCO + hydrogen bromide (Br): ΔH 13.1 kJ/mol
  broken: C-Br in NC(O)C(=O)NCBr 267.3, O-H in water (O) 496.4
  formed: C-O in NC(O)C(=O)NCO 385.9, Br-H in hydrogen bromide (Br) 364.7